Geometry and vibrations of O=C(/C=C(/O)C(=O)O)Cc1ccco1, C9H8O5 (computed, isolated molecules, Å, at the energy minimum)

22
C9H8O5
O -1.520 1.744 -0.753
C -1.084 0.652 -0.389
C -0.587 0.345 0.940
C -0.497 1.158 2.020
O -0.019 0.659 3.155
C -0.854 2.630 2.200
O -0.643 3.093 3.301
O -1.351 3.316 1.213
C -1.077 -0.493 -1.384
C 0.227 -1.197 -1.455
C 0.620 -2.474 -1.220
C 2.033 -2.510 -1.458
C 2.384 -1.252 -1.811
O 1.297 -0.434 -1.815
H -0.234 -0.667 1.091
H -0.036 1.410 3.782
H -1.449 2.751 0.387
H -1.364 -0.082 -2.351
H -1.838 -1.212 -1.076
H -0.017 -3.288 -0.922
H 2.691 -3.357 -1.377
H 3.317 -0.792 -2.079

Vibrational wavenumbers, cm⁻¹: 21, 35, 53, 86, 127, 182, 206, 258, 306, 334, 416, 419, 447, 532, 564, 609, 611, 654, 719, 754, 763, 788, 812, 818, 830, 878, 883, 899, 924, 959, 975, 1021, 1032, 1099, 1137, 1179, 1208, 1246, 1272, 1286, 1324, 1328, 1369, 1424, 1456, 1473, 1535, 1549, 1641, 1649, 1713, 1794, 2926, 3060, 3120, 3184, 3258, 3270, 3295, 3535
Zero-point energy: 101.8 kcal/mol
Entropy at 298.15 K (vibrations below 60 cm^-1 counted as 60): 461.9 J/(mol K)
Rotational constants (GHz): 1.420, 0.363, 0.325